Isomers of C5H9NO4S (computed, isolated molecules, 298.15 K, from a machine-learned potential, ±0.009 eV):

isomer: ΔH relative to the lowest isomer listed (eV)
CS(=O)(=O)[C@H]1COC(=O)[C@@H]1N: 0.000
CS(=O)(=O)[C@H]1COC(=O)[C@H]1N: 0.055